# Conformers of CCOC(=O)/C=C\NC(C)=O, computed (isolated molecules, atoms numbered as in the SMILES, hydrogens last, ±0.1 kcal/mol)

{"conformer": "1", "shape": "C1-C2-O3-C4 -180°; C2-O3-C4-O5 0°; O3-C4-C6-C7 -180°; C6-C7-N8-C9 180°; C7-N8-C9-C10 179°; hydrogen bond N8-H···O5 1.96 Å", "delta_e_kcal_per_mol": 0.00}
{"conformer": "2", "shape": "C1-C2-O3-C4 -83°; C2-O3-C4-O5 -1°; O3-C4-C6-C7 179°; C6-C7-N8-C9 -180°; C7-N8-C9-C10 178°; hydrogen bond N8-H···O5 1.96 Å", "delta_e_kcal_per_mol": 0.14}
{"conformer": "3", "shape": "C1-C2-O3-C4 -180°; C2-O3-C4-O5 0°; O3-C4-C6-C7 -180°; C6-C7-N8-C9 180°; C7-N8-C9-C10 0°; hydrogen bond N8-H···O5 1.99 Å", "delta_e_kcal_per_mol": 2.96}
{"conformer": "4", "shape": "C1-C2-O3-C4 83°; C2-O3-C4-O5 1°; O3-C4-C6-C7 -179°; C6-C7-N8-C9 180°; C7-N8-C9-C10 0°; hydrogen bond N8-H···O5 1.98 Å", "delta_e_kcal_per_mol": 3.05}
{"conformer": "5", "shape": "C1-C2-O3-C4 180°; C2-O3-C4-O5 0°; O3-C4-C6-C7 0°; C6-C7-N8-C9 180°; C7-N8-C9-C10 -179°", "delta_e_kcal_per_mol": 3.51}